# Proton affinities (calculated, isolated molecules, 298.15 K, ±2 kJ/mol)

## CSCC(C)OC(=O)CC1CO1

{"ion_formed": "CSCC(C)OC(=[OH+])CC1CO1", "atom": "O", "proton_affinity_kj_per_mol": 897.1}
{"ion_formed": "C[SH+]CC(C)OC(=O)CC1CO1", "atom": "S", "proton_affinity_kj_per_mol": 886.7}
{"ion_formed": "CSCC(C)[OH+]C(=O)CC1CO1", "atom": "O", "proton_affinity_kj_per_mol": 816.9}

## CC(=O)Nc1c[nH]c2cc(S)ccc12

{"ion_formed": "CC(=[OH+])Nc1c[nH]c2cc(S)ccc12", "atom": "O", "proton_affinity_kj_per_mol": 902.4}
{"ion_formed": "CC(=O)Nc1c[nH]c2cc([SH2+])ccc12", "atom": "S", "proton_affinity_kj_per_mol": 819.6}

## O=C(CO)C(O)c1ccncc1

{"ion_formed": "O=C(CO)C(O)c1cc[nH+]cc1", "atom": "N", "proton_affinity_kj_per_mol": 942.9}
{"ion_formed": "OCC(=[OH+])C(O)c1ccncc1", "atom": "O", "proton_affinity_kj_per_mol": 815.7}
{"ion_formed": "O=C(CO)C([OH2+])c1ccncc1", "atom": "O", "proton_affinity_kj_per_mol": 795.1}